Calculated forces (eV/Å, ±0.009) and positions (Å), distorted molecules. Atoms in the order of the SMILES, hydrogens last

OB(O)[C@@H]1C=CCC[C@H]1Cc1ccccc1:

Energy above the relaxed shape: 7.38 eV

atom Fx Fy Fz x y z
O1 5.87 1.96 -1.08 2.69 1.47 0.44
B2 -4.37 1.47 -3.07 2.50 0.40 1.21
O3 2.05 -5.60 5.34 3.40 -0.19 1.87
C4 -2.12 3.54 3.18 1.03 -0.08 1.08
C5 -2.88 -3.55 3.88 0.61 -0.53 2.43
C6 4.60 6.37 -8.65 -0.15 -1.76 2.73
C7 -1.99 1.63 -1.89 -0.57 -2.61 1.64
C8 2.58 -1.31 -0.12 -0.73 -1.76 0.33
C9 -1.50 -3.92 -3.50 0.68 -1.01 0.07
C10 4.23 3.14 5.54 0.61 -0.42 -1.39
C11 -2.85 6.06 0.24 -0.38 0.51 -1.66
C12 -12.37 -4.36 -2.93 -0.06 1.96 -1.39
C13 8.75 3.78 1.22 -1.27 2.87 -1.49
C14 -6.59 1.20 -2.13 -2.40 2.54 -2.05
C15 7.51 -0.87 2.93 -2.68 1.23 -2.40
C16 1.43 8.29 0.93 -1.70 0.19 -2.11
H17 -4.12 0.00 0.03 3.78 1.59 0.41
H18 2.12 2.94 -2.17 2.90 -0.98 2.45
H19 0.93 -1.00 0.03 0.40 0.88 0.93
H20 0.18 -0.67 -2.37 0.76 0.05 3.44
H21 -1.10 -2.02 8.29 -0.21 -1.95 3.64
H22 -0.61 -0.76 0.42 -1.56 -2.97 1.82
H23 1.10 -1.46 0.12 0.05 -3.40 1.36
H24 -0.35 0.37 0.01 -1.52 -1.04 0.42
H25 0.20 1.18 0.88 -0.94 -2.50 -0.52
H26 -1.29 0.71 -0.08 1.51 -1.81 0.03
H27 -0.25 -0.76 -0.09 1.55 0.18 -1.49
H28 0.19 -5.40 -4.45 0.64 -1.10 -2.05
H29 6.98 2.54 2.15 0.78 2.30 -1.14
H30 -1.87 -3.83 -0.17 -0.85 4.13 -1.37
H31 2.90 -1.93 0.84 -3.34 3.33 -2.28
H32 -5.89 -1.68 -1.96 -3.52 0.82 -2.61
H33 -1.45 -6.05 -1.37 -1.89 -0.71 -2.34

Bond to hydrogen, length, relaxed length, force on H away from its neighbour:
O1–H17 1.10 0.96 -4.09
O3–H18 1.10 0.96 -4.22
C4–H19 1.16 1.09 -1.34
C5–H20 1.17 1.08 -2.35
C6–H21 0.93 1.08 8.58
C7–H22 1.07 1.09 0.89
C7–H23 1.04 1.10 1.73
C8–H24 1.07 1.09 0.51
C8–H25 1.15 1.10 -1.45
C9–H26 1.15 1.10 -1.42
C10–H27 1.12 1.09 -0.61
C10–H28 0.95 1.09 6.98
C12–H29 0.94 1.08 7.73
C13–H30 1.33 1.08 -4.22
C14–H31 1.25 1.08 -3.56
C15–H32 0.96 1.09 6.31
C16–H33 0.95 1.08 6.37

NC(=O)[C@@H](N)C(=O)NCOC(F)(F)F:

Energy above the relaxed shape: 1.04 eV

atom Fx Fy Fz x y z
N1 0.02 0.03 -0.03 -2.93 -0.38 1.82
C2 0.00 -0.03 0.02 -2.49 0.74 1.22
O3 0.00 0.01 0.00 -2.76 1.87 1.57
C4 0.00 0.02 -0.01 -1.63 0.51 -0.04
N5 0.01 -0.01 0.03 -1.12 1.77 -0.53
C6 -0.11 -0.09 0.03 -0.53 -0.51 0.25
O7 -0.08 0.04 -0.01 -0.78 -1.66 0.57
N8 0.13 -0.45 0.13 0.73 -0.02 0.12
C9 -0.87 -3.10 2.13 1.87 -0.85 0.26
O10 -0.22 -0.09 0.27 2.28 -1.42 -1.00
C11 0.08 0.06 0.02 3.13 -0.67 -1.71
F12 -0.01 0.00 0.00 4.31 -0.53 -1.11
F13 0.00 -0.01 -0.01 2.66 0.57 -1.93
F14 -0.01 -0.01 0.00 3.32 -1.25 -2.88
H15 -0.01 0.00 0.02 -3.43 -0.27 2.69
H16 0.00 -0.01 0.00 -2.50 -1.26 1.58
H17 0.00 -0.01 -0.01 -2.28 0.01 -0.77
H18 0.01 0.00 0.00 -1.54 2.51 0.04
H19 0.00 0.00 -0.01 -1.38 1.93 -1.49
H20 0.03 0.05 0.00 0.78 0.93 -0.21
H21 1.06 3.77 -2.69 1.53 -1.96 1.06
H22 -0.03 -0.17 0.12 2.70 -0.29 0.68

Bond to hydrogen, length, relaxed length, force on H away from its neighbour:
N1–H15 1.01 1.01 0.02
N1–H16 1.01 1.01 0.01
C4–H17 1.10 1.10 0.01
N5–H18 1.02 1.02 0.00
N5–H19 1.01 1.01 0.01
N8–H20 1.01 1.01 0.05
C9–H21 1.41 1.08 -4.75
C9–H22 1.09 1.09 -0.06

O=P(O)(O)O/C=C\c1ccncc1:

Energy above the relaxed shape: 7.02 eV

atom Fx Fy Fz x y z
O1 0.11 6.01 -0.26 -0.52 -1.81 3.72
P2 1.54 -6.83 -4.34 -0.46 -0.29 3.29
O3 -12.79 7.10 -3.73 0.79 0.64 3.80
O4 0.51 0.33 1.18 -1.77 0.55 3.11
O5 1.65 2.98 3.04 -0.22 -0.42 1.53
C6 -3.50 -2.86 13.29 -0.47 -1.37 0.59
C7 -3.46 -8.60 -3.90 -0.51 -1.14 -0.62
C8 5.43 6.72 -8.06 -0.06 -0.22 -1.39
C9 -0.50 1.75 3.99 0.06 -0.47 -2.89
C10 -0.41 -1.76 2.25 0.55 0.57 -3.73
N11 1.00 0.49 2.50 0.95 1.70 -3.26
C12 1.84 6.15 -9.24 1.07 1.78 -1.79
C13 -5.04 -8.61 -1.26 0.70 1.03 -0.89
H14 10.57 -8.40 3.02 1.39 0.13 3.97
H15 -0.34 0.17 0.17 -2.36 0.37 3.84
H16 2.09 1.30 -3.20 -1.09 -2.21 1.33
H17 0.53 2.59 -0.02 -0.85 -2.21 -1.04
H18 -0.09 -0.28 -0.17 -0.34 -1.40 -3.26
H19 -0.18 0.21 -1.37 0.70 0.33 -4.75
H20 0.67 0.65 0.77 1.45 2.76 -1.64
H21 0.39 0.89 5.34 0.77 1.24 0.06

Bond to hydrogen, length, relaxed length, force on H away from its neighbour:
O3–H14 0.81 0.96 13.83
O4–H15 0.96 0.97 0.31
C6–H16 1.28 1.09 -3.72
C7–H17 1.20 1.09 -2.46
C9–H18 1.08 1.08 0.33
C10–H19 1.06 1.08 1.25
C12–H20 1.06 1.08 0.95
C13–H21 0.98 1.08 5.42

C=C(C)/C=C\[C@@H]1C[C@@H]1C(C)=O:

Energy above the relaxed shape: 0.39 eV

atom Fx Fy Fz x y z
C1 2.20 0.07 -2.24 0.30 -1.90 -2.30
C2 -1.85 -0.39 0.27 -0.71 -1.95 -1.48
C3 0.69 -1.24 -0.14 -2.10 -2.32 -1.95
C4 0.74 0.86 2.30 -0.57 -1.75 -0.07
C5 -1.29 -1.53 -0.73 0.12 -0.76 0.59
C6 -0.54 -0.58 -0.66 0.82 0.34 -0.07
C7 1.47 1.25 -2.15 2.14 0.76 0.42
C8 0.52 0.49 0.08 0.97 1.69 0.60
C9 -1.52 0.59 1.48 0.49 1.88 1.97
C10 1.13 -2.24 -1.08 -0.48 3.07 2.21
O11 0.30 0.12 -0.69 0.73 1.13 2.90
H12 -0.15 0.10 0.77 0.20 -2.08 -3.39
H13 -0.44 -0.04 0.08 1.32 -1.71 -1.98
H14 -0.28 0.11 0.51 -2.07 -2.53 -3.03
H15 -0.44 0.33 0.04 -2.81 -1.55 -1.72
H16 0.12 0.82 -0.52 -2.41 -3.26 -1.40
H17 0.16 0.36 -0.43 -1.08 -2.47 0.59
H18 0.21 0.24 0.08 0.10 -0.82 1.66
H19 0.10 -0.03 0.27 0.64 0.41 -1.14
H20 -0.99 -0.38 0.86 2.92 1.07 -0.33
H21 0.29 -0.59 1.15 2.52 0.32 1.29
H22 -0.07 -0.08 0.19 0.90 2.54 -0.07
H23 0.55 1.56 -0.30 0.05 3.94 1.97
H24 -0.36 0.06 1.30 -0.81 3.05 3.20
H25 -0.58 0.12 -0.43 -1.30 2.95 1.53

Bond to hydrogen, length, relaxed length, force on H away from its neighbour:
C1–H12 1.11 1.08 -0.76
C1–H13 1.09 1.08 -0.40
C3–H14 1.10 1.09 -0.53
C3–H15 1.07 1.09 0.54
C3–H16 1.13 1.09 -0.97
C4–H17 1.10 1.08 -0.57
C5–H18 1.07 1.08 0.06
C6–H19 1.09 1.08 -0.28
C7–H20 1.13 1.08 -1.36
C7–H21 1.05 1.09 1.31
C8–H22 1.08 1.08 -0.18
C10–H23 1.05 1.09 1.64
C10–H24 1.04 1.09 1.35
C10–H25 1.07 1.09 0.70

CC(=O)C[C@@H]1CC=CC(=O)C1:

Energy above the relaxed shape: 5.83 eV

atom Fx Fy Fz x y z
C1 6.32 -7.51 8.56 -0.05 3.38 1.31
C2 -1.78 -2.10 1.33 -0.40 1.93 1.13
O3 2.01 1.66 -2.24 -1.11 1.31 1.96
C4 -3.33 2.42 -1.17 0.12 1.27 -0.16
C5 -3.88 -0.63 13.20 -0.28 -0.11 -0.41
C6 1.90 1.93 -3.78 0.53 -1.08 0.80
C7 0.53 -3.27 5.78 0.32 -2.49 0.47
C8 0.22 5.74 -4.13 -0.10 -3.14 -0.56
C9 2.86 0.61 9.56 -0.37 -2.16 -1.88
O10 -3.05 -1.69 -6.74 -0.89 -2.70 -2.72
C11 1.80 -3.55 -13.75 -0.03 -0.65 -1.57
H12 -3.71 0.74 -0.45 1.27 3.24 1.44
H13 -1.85 6.17 -8.06 -0.21 3.90 0.59
H14 -0.43 0.63 0.25 -0.37 3.67 2.29
H15 0.91 -0.97 1.34 -0.38 1.94 -1.00
H16 1.67 0.28 0.05 1.15 1.40 -0.31
H17 3.08 1.39 -1.39 -1.47 -0.41 0.00
H18 -1.62 -0.48 0.29 1.66 -0.81 0.61
H19 -0.77 0.48 0.65 0.37 -0.87 1.82
H20 -0.01 2.03 -2.00 0.43 -3.25 1.44
H21 -0.57 -3.24 -0.11 -0.34 -4.09 -0.75
H22 1.36 -0.74 1.81 -0.65 -0.12 -2.47
H23 -1.66 0.13 1.02 1.08 -0.58 -1.98

Bond to hydrogen, length, relaxed length, force on H away from its neighbour:
C1–H12 1.33 1.09 -3.79
C1–H13 0.90 1.09 10.31
C1–H14 1.07 1.08 0.53
C4–H15 1.19 1.10 -1.88
C4–H16 1.05 1.10 1.67
C5–H17 1.29 1.09 -3.60
C6–H18 1.18 1.10 -1.71
C6–H19 1.05 1.10 0.84
C7–H20 1.24 1.09 -2.82
C8–H21 1.00 1.08 3.24
C11–H22 1.21 1.08 -2.36
C11–H23 1.19 1.10 -1.90

CC(=O)CCC(=O)P(C)C:

Energy above the relaxed shape: 0.30 eV

atom Fx Fy Fz x y z
C1 0.72 0.06 0.89 0.01 0.16 3.42
C2 -0.89 -0.09 -0.35 0.43 -0.07 2.02
O3 0.01 -0.56 -0.02 0.18 -1.08 1.41
C4 2.13 1.55 -0.87 1.10 1.06 1.35
C5 -0.06 0.52 -0.94 1.26 0.87 -0.16
C6 2.89 -1.26 0.01 -0.15 0.86 -0.84
O7 -2.15 1.31 1.00 -1.06 1.41 -0.33
P8 -0.54 -0.14 -0.71 -0.25 0.03 -2.46
C9 1.61 -0.10 0.07 0.32 -1.65 -2.03
C10 0.73 0.00 -0.45 -2.08 -0.26 -2.46
H11 -0.56 0.03 -0.08 0.87 0.57 3.97
H12 -0.12 -0.46 0.14 -0.30 -0.76 3.88
H13 0.05 0.27 -0.11 -0.82 0.86 3.47
H14 -0.08 -0.45 0.12 0.59 2.02 1.54
H15 -0.98 -0.25 -0.30 2.13 1.21 1.81
H16 -0.24 0.36 0.28 1.79 -0.06 -0.42
H17 -0.56 -0.86 0.88 1.82 1.71 -0.68
H18 -0.34 -0.08 -0.09 0.04 -2.33 -2.83
H19 -1.12 0.04 0.31 1.45 -1.67 -2.07
H20 0.10 -0.03 -0.13 -0.03 -2.00 -1.06
H21 -0.17 -0.11 0.18 -2.39 -0.75 -1.55
H22 -0.14 0.12 0.19 -2.30 -0.86 -3.34
H23 -0.33 0.13 -0.02 -2.54 0.71 -2.54

Bond to hydrogen, length, relaxed length, force on H away from its neighbour:
C1–H11 1.10 1.09 -0.47
C1–H12 1.07 1.08 0.49
C1–H13 1.09 1.09 0.13
C4–H14 1.10 1.08 -0.33
C4–H15 1.14 1.10 -1.04
C5–H16 1.10 1.09 -0.49
C5–H17 1.14 1.10 -1.32
C9–H18 1.09 1.09 0.20
C9–H19 1.13 1.09 -1.13
C9–H20 1.09 1.09 -0.14
C10–H21 1.08 1.09 0.25
C10–H22 1.09 1.09 -0.19
C10–H23 1.08 1.09 0.26

C[Si](C)(C)/N=C/C=C\S:

Energy above the relaxed shape: 0.29 eV

atom Fx Fy Fz x y z
C1 -0.09 -0.08 0.89 1.13 0.19 2.10
Si2 1.27 1.41 0.19 0.69 0.74 0.38
C3 -1.32 -0.61 -0.52 2.25 0.78 -0.67
C4 -0.01 -0.53 -1.56 -0.08 2.44 0.46
N5 -1.03 -0.91 -0.90 -0.41 -0.30 -0.38
C6 -0.17 -0.23 0.75 -0.91 -1.36 0.13
C7 0.91 0.61 0.05 -1.87 -2.25 -0.51
C8 -1.96 -2.87 0.33 -2.32 -2.10 -1.78
S9 0.79 1.07 0.07 -2.03 -0.93 -2.95
H10 0.28 0.14 -0.32 0.26 0.13 2.77
H11 0.06 -0.04 -0.14 1.60 -0.80 2.14
H12 -0.23 -0.13 -0.18 1.85 0.88 2.56
H13 0.20 -0.38 0.05 2.68 -0.21 -0.72
H14 0.85 0.83 0.47 2.97 1.44 -0.27
H15 -0.04 0.07 0.22 2.04 1.07 -1.71
H16 -0.63 0.07 0.49 -0.98 2.41 1.03
H17 0.25 -0.25 0.73 -0.36 2.79 -0.57
H18 0.40 0.44 0.31 0.59 3.17 0.88
H19 -0.10 0.10 -0.59 -0.64 -1.67 1.17
H20 -0.26 -0.10 -0.08 -2.14 -3.11 0.06
H21 1.10 1.41 0.24 -3.04 -2.94 -2.10
H22 -0.27 -0.03 -0.50 -1.16 -0.28 -2.05

Bond to hydrogen, length, relaxed length, force on H away from its neighbour:
C1–H10 1.10 1.09 -0.42
C1–H11 1.10 1.09 0.06
C1–H12 1.10 1.09 -0.31
C3–H13 1.08 1.10 0.43
C3–H14 1.06 1.09 1.28
C3–H15 1.10 1.09 -0.18
C4–H16 1.07 1.10 0.79
C4–H17 1.12 1.09 -0.81
C4–H18 1.08 1.09 0.67
C6–H19 1.12 1.10 -0.60
C7–H20 1.07 1.07 0.10
C8–H21 1.15 1.09 -1.78
S9–H22 1.41 1.37 -0.50

CP(C)C#CCC(F)(F)F:

Energy above the relaxed shape: 6.68 eV

atom Fx Fy Fz x y z
C1 2.19 -2.81 -4.35 0.86 -2.30 -1.00
P2 -2.16 -1.44 2.72 1.12 -0.65 -2.01
C3 1.14 15.62 15.58 -0.66 -0.60 -2.67
C4 0.48 4.90 5.03 0.78 0.22 -0.44
C5 -1.55 -3.73 -5.63 0.78 1.01 0.63
C6 4.36 -12.02 1.60 0.42 1.94 1.77
C7 -0.64 -8.38 -5.81 -0.76 1.71 2.54
F8 -1.31 3.61 -0.23 -1.86 1.52 1.75
F9 1.37 -1.64 2.81 -0.72 0.38 2.84
F10 -1.84 4.16 5.26 -0.79 2.38 3.53
H11 -1.56 0.34 -0.14 1.82 -2.54 -0.45
H12 0.24 0.52 0.49 -0.11 -2.48 -0.55
H13 -0.03 2.61 2.60 0.89 -3.24 -1.95
H14 0.29 -1.85 -0.19 -0.77 0.51 -3.00
H15 -2.34 -12.45 -14.21 -0.75 -1.15 -3.29
H16 1.92 -0.93 -1.35 -1.51 -0.56 -1.86
H17 0.20 12.38 -4.63 0.38 2.76 1.45
H18 -0.76 1.11 0.47 1.32 1.71 2.38

Bond to hydrogen, length, relaxed length, force on H away from its neighbour:
C1–H11 1.13 1.08 -1.46
C1–H12 1.08 1.09 -0.10
C1–H13 1.34 1.09 -3.68
C3–H14 1.16 1.09 -1.74
C3–H15 0.83 1.09 19.03
C3–H16 1.17 1.09 -2.35
C6–H17 0.88 1.09 13.19
C6–H18 1.11 1.09 -0.59